Calculated forces (eV/Å, ±0.009) and positions (Å), distorted molecules. Atoms in the order of the SMILES, hydrogens last

CC#CC[C@@H](O)[C@@H](O)C(C)(C)C:

Energy above the relaxed shape: 3.536 eV

atom	Fx (eV/Å)	Fy (eV/Å)	Fz (eV/Å)	x (Å)	y (Å)	z (Å)
C1	-0.014	-0.011	0.010	-5.066	1.367	-0.080
C2	0.109	-0.040	-0.012	-3.713	0.832	-0.214
C3	-0.104	0.038	0.030	-2.603	0.381	-0.367
C4	-0.014	-0.015	-0.021	-1.241	-0.146	-0.467
C5	0.030	0.201	-0.518	-0.385	0.341	0.704
O6	0.192	-0.082	-0.009	-1.069	0.136	1.937
C7	-0.657	-1.717	1.346	0.933	-0.409	0.905
O8	-1.774	-1.037	1.861	0.663	-1.770	1.198
C9	1.721	11.667	-3.806	1.944	-0.783	-0.060
C10	1.074	-2.580	1.276	3.314	-0.820	0.418
C11	-0.574	-3.170	-0.737	1.681	-1.271	-1.386
C12	-0.244	-0.600	0.334	2.165	1.087	-0.689
H13	0.003	0.005	0.005	-5.793	0.675	-0.501
H14	0.004	-0.003	-0.009	-5.318	1.527	0.967
H15	0.000	0.012	-0.006	-5.158	2.317	-0.600
H16	-0.011	0.000	0.004	-1.261	-1.237	-0.468
H17	0.018	0.011	0.015	-0.798	0.183	-1.405
H18	0.017	-0.057	0.007	-0.179	1.407	0.577
H19	0.037	-0.009	-0.032	-1.986	0.402	1.806
H20	0.154	0.017	-0.206	1.380	0.068	1.787
H21	-0.158	-0.409	0.186	-0.005	-1.758	1.891
H22	-0.415	0.016	-0.155	4.104	-0.824	-0.334
H23	1.554	-0.689	0.785	3.212	-1.826	0.819
H24	-0.524	0.056	-0.145	3.618	-0.155	1.227
H25	-0.372	-1.234	-1.385	1.510	-2.289	-1.045
H26	0.056	0.163	0.413	2.531	-1.274	-2.070
H27	0.005	0.224	0.489	0.810	-0.948	-1.952
H28	-0.140	-0.193	0.016	1.288	1.443	-1.231
H29	-0.020	-0.145	0.196	2.350	1.766	0.145
H30	0.049	-0.419	0.069	3.018	1.150	-1.366

Bond to hydrogen, length, relaxed length, force on H away from its neighbour:
C1–H13 1.088 1.088 -0.007
C1–H14 1.089 1.089 -0.010
C1–H15 1.087 1.087 0.013
C4–H16 1.091 1.091 0.000
C4–H17 1.088 1.088 -0.002
C5–H18 1.093 1.093 -0.053
O6–H19 0.964 0.964 -0.033
C7–H20 1.098 1.098 -0.095
O8–H21 0.963 0.963 0.238
C10–H22 1.091 1.091 -0.194
C10–H23 1.088 1.088 0.781
C10–H24 1.090 1.090 -0.220
C11–H25 1.087 1.087 0.780
C11–H26 1.091 1.091 -0.216
C11–H27 1.088 1.088 -0.192
C12–H28 1.091 1.091 0.042
C12–H29 1.091 1.091 0.056
C12–H30 1.091 1.091 -0.029

OB(O)/N=C/C=C\c1ccco1:

Energy above the relaxed shape: 0.533 eV

atom	Fx (eV/Å)	Fy (eV/Å)	Fz (eV/Å)	x (Å)	y (Å)	z (Å)
O1	-8.905	5.491	-0.974	-1.382	-3.941	2.223
B2	0.723	-1.457	0.301	-1.341	-2.565	1.922
O3	0.098	-0.555	0.116	-2.453	-1.782	1.827
N4	-0.044	0.201	-0.027	-0.008	-2.004	1.743
C5	0.017	0.017	-0.019	0.144	-1.021	0.937
C6	-0.013	0.016	-0.012	1.459	-0.422	0.757
C7	-0.004	-0.011	0.014	1.779	0.611	-0.052
C8	0.000	-0.002	-0.004	0.954	1.387	-0.940
C9	0.014	-0.011	0.008	1.291	2.437	-1.746
C10	0.020	0.040	-0.027	0.097	2.839	-2.415
C11	-0.044	-0.030	0.007	-0.876	2.009	-1.968
O12	-0.011	0.005	-0.002	-0.377	1.118	-1.072
H13	8.174	-3.712	0.608	-0.628	-4.313	2.285
H14	-0.063	0.007	0.009	-3.253	-2.284	1.993
H15	0.009	0.004	-0.008	-0.688	-0.604	0.369
H16	0.006	-0.005	0.004	2.243	-0.871	1.351
H17	0.006	0.001	-0.001	2.811	0.937	-0.058
H18	-0.003	0.001	0.001	2.274	2.862	-1.843
H19	-0.001	-0.004	0.005	-0.022	3.635	-3.127
H20	0.019	0.006	0.003	-1.926	1.921	-2.178

Bond to hydrogen, length, relaxed length, force on H away from its neighbour:
O1–H13 0.843 0.957 8.993
O3–H14 0.959 0.959 0.050
C5–H15 1.090 1.090 -0.001
C6–H16 1.081 1.081 0.009
C7–H17 1.082 1.082 0.006
C9–H18 1.075 1.075 -0.002
C10–H19 1.075 1.075 -0.006
C11–H20 1.074 1.074 -0.020